Relaxed molecules: calculated positions (Å); atoms in the order of the SMILES, hydrogens last

| atom | x (Å) | y (Å) | z (Å) |
| --- | --- | --- | --- |
| C1 | 3.576 | -0.453 | 0.926 |
| O2 | 2.766 | 0.178 | 1.901 |
| C3 | 1.416 | -0.205 | 1.813 |
| C4 | 0.736 | 0.318 | 0.581 |
| O5 | 0.819 | -0.496 | -0.611 |
| C6 | -0.445 | -0.328 | 0.029 |
| N7 | -1.426 | 0.411 | -0.665 |
| C8 | -2.584 | -0.179 | -1.114 |
| C9 | -3.451 | 0.720 | -1.959 |
| O10 | -2.889 | -1.316 | -0.819 |
| H11 | 3.305 | -0.147 | -0.086 |
| H12 | 3.489 | -1.541 | 0.995 |
| H13 | 4.600 | -0.158 | 1.133 |
| H14 | 1.316 | -1.297 | 1.831 |
| H15 | 0.925 | 0.208 | 2.694 |
| H16 | 0.875 | 1.379 | 0.392 |
| H17 | -0.858 | -1.221 | 0.478 |
| H18 | -1.169 | 1.309 | -1.034 |
| H19 | -3.837 | 1.540 | -1.355 |
| H20 | -4.280 | 0.137 | -2.346 |
| H21 | -2.883 | 1.143 | -2.785 |

SMILES: COC[C@H]1O[C@@H]1NC(C)=O


| atom | x (Å) | y (Å) | z (Å) |
| --- | --- | --- | --- |
| C1 | -0.820 | -1.419 | 2.263 |
| Si2 | -0.550 | 0.300 | 1.594 |
| C3 | 0.531 | 1.305 | 2.731 |
| C4 | -2.193 | 1.135 | 1.314 |
| C5 | 0.358 | 0.183 | -0.030 |
| C6 | 1.548 | 0.675 | -0.477 |
| C7 | 1.712 | 0.251 | -1.835 |
| C8 | 0.605 | -0.474 | -2.124 |
| C9 | 0.139 | -1.199 | -3.341 |
| C10 | 1.095 | -1.063 | -4.438 |
| N11 | 1.858 | -0.950 | -5.297 |
| O12 | -0.229 | -0.535 | -1.059 |
| H13 | -1.398 | -2.021 | 1.560 |
| H14 | 0.128 | -1.927 | 2.440 |
| H15 | -1.369 | -1.389 | 3.206 |
| H16 | 0.056 | 1.420 | 3.707 |
| H17 | 0.708 | 2.302 | 2.329 |
| H18 | 1.497 | 0.824 | 2.886 |
| H19 | -2.765 | 1.192 | 2.242 |
| H20 | -2.790 | 0.583 | 0.587 |
| H21 | -2.059 | 2.150 | 0.937 |
| H22 | 2.232 | 1.274 | 0.099 |
| H23 | 2.530 | 0.453 | -2.503 |
| H24 | -0.827 | -0.810 | -3.668 |
| H25 | 0.003 | -2.259 | -3.124 |

SMILES: C[Si](C)(C)c1ccc(CC#N)o1


| atom | x (Å) | y (Å) | z (Å) |
| --- | --- | --- | --- |
| C1 | 2.397 | -1.217 | -0.884 |
| S2 | 0.896 | -0.290 | -1.214 |
| O3 | 1.229 | 1.136 | -0.946 |
| C4 | -0.021 | -0.894 | 0.218 |
| C5 | -1.473 | -0.434 | 0.225 |
| C6 | -1.653 | 1.082 | 0.194 |
| N7 | -0.834 | 1.721 | 1.222 |
| H8 | 2.202 | -2.282 | -0.990 |
| H9 | 3.130 | -0.895 | -1.618 |
| H10 | 2.741 | -0.975 | 0.120 |
| H11 | 0.515 | -0.524 | 1.094 |
| H12 | 0.040 | -1.983 | 0.191 |
| H13 | -2.005 | -0.878 | -0.619 |
| H14 | -1.925 | -0.822 | 1.139 |
| H15 | -2.702 | 1.300 | 0.398 |
| H16 | -1.432 | 1.458 | -0.808 |
| H17 | -1.202 | 2.636 | 1.437 |
| H18 | 0.096 | 1.865 | 0.842 |

SMILES: C[S@](=O)CCCN